# Calculated bond dissociation enthalpy by substituent (gas phase, 298.15 K, from a machine-learned potential, ±0.02 eV)

substituent: molecule, product, bond dissociation enthalpy (eV)
dimethylamino: CN(C)c1cncc(C(F)(F)F)c1, CN(C)c1[c]c(C(F)(F)F)cnc1 + [H], 4.870
acetyl: CC(=O)c1cncc(C(F)(F)F)c1, CC(=O)c1[c]c(C(F)(F)F)cnc1 + [H], 4.898
methyl: Cc1cncc(C(F)(F)F)c1, Cc1[c]c(C(F)(F)F)cnc1 + [H], 4.905
hydroxymethyl: OCc1cncc(C(F)(F)F)c1, OCc1[c]c(C(F)(F)F)cnc1 + [H], 4.935
mercapto: FC(F)(F)c1cncc(S)c1, FC(F)(F)c1[c]c(S)cnc1 + [H], 4.936
hydroxy: Oc1cncc(C(F)(F)F)c1, Oc1[c]c(C(F)(F)F)cnc1 + [H], 4.967
formyl: O=Cc1cncc(C(F)(F)F)c1, O=Cc1[c]c(C(F)(F)F)cnc1 + [H], 4.974
ethynyl: C#Cc1cncc(C(F)(F)F)c1, C#Cc1[c]c(C(F)(F)F)cnc1 + [H], 4.981
trifluoromethyl: FC(F)(F)c1cncc(C(F)(F)F)c1, FC(F)(F)c1[c]c(C(F)(F)F)cnc1 + [H], 4.991
methylsulfonyl: CS(=O)(=O)c1cncc(C(F)(F)F)c1, CS(=O)(=O)c1[c]c(C(F)(F)F)cnc1 + [H], 4.995
acetoxy: CC(=O)Oc1cncc(C(F)(F)F)c1, CC(=O)Oc1[c]c(C(F)(F)F)cnc1 + [H], 5.019
nitro: O=[N+]([O-])c1cncc(C(F)(F)F)c1, O=[N+]([O-])c1[c]c(C(F)(F)F)cnc1 + [H], 5.074